**Bond dissociation enthalpy by substituent (computed, gas phase, 298.15 K, from a machine-learned potential, ±2 kJ/mol)**

substituent: molecule; product; bond dissociation enthalpy (kJ/mol)
- acetamido: CC(=O)NCN(C=O)C[SiH3]; CC(=O)NCN([CH][SiH3])C=O + [H]; 370
- 4-aminophenyl: Nc1ccc(CN(C=O)C[SiH3])cc1; Nc1ccc(CN([CH][SiH3])C=O)cc1 + [H]; 371
- tert-butyl: CC(C)(C)CN(C=O)C[SiH3]; CC(C)(C)CN([CH][SiH3])C=O + [H]; 362
- trifluoromethyl: O=CN(C[SiH3])CC(F)(F)F; O=CN([CH][SiH3])CC(F)(F)F + [H]; 372
- H: CN(C=O)C[SiH3]; CN([CH][SiH3])C=O + [H]; 366
- 4-chlorophenyl: O=CN(C[SiH3])Cc1ccc(Cl)cc1; O=CN([CH][SiH3])Cc1ccc(Cl)cc1 + [H]; 363
- carboxymethyl: O=CN(C[SiH3])CCC(=O)O; O=CN([CH][SiH3])CCC(=O)O + [H]; 360